Conformers, computed (isolated molecules, atoms numbered as in the SMILES, hydrogens last, machine-learned potential, ±0.4 kJ/mol)

CN(C)c1cc(Cc2ccccc2)nc(F)n1:

| conformer | shape | energy above the lowest (kJ/mol) |
| --- | --- | --- |
| 1 | C1-N2-C4-C5 7°; C5-C6-C7-C8 0°; C6-C7-C8-C9 -85° | 0.0 |
| 2 | C1-N2-C4-C5 -168°; C5-C6-C7-C8 90°; C6-C7-C8-C9 -114° | 3.2 |
| 3 | C1-N2-C4-C5 -1°; C5-C6-C7-C8 -95°; C6-C7-C8-C9 -66° | 3.3 |
| 4 | C1-N2-C4-C5 8°; C5-C6-C7-C8 -88°; C6-C7-C8-C9 118° | 3.4 |
| 5 | C1-N2-C4-C5 8°; C5-C6-C7-C8 -57°; C6-C7-C8-C9 -68° | 4.6 |

CN(C)c1cc(O)nc(C=O)n1:

| conformer | shape | energy above the lowest (kJ/mol) |
| --- | --- | --- |
| 1 | C1-N2-C4-C5 171°; C5-C6-O7-H20 -180°; N8-C9-C10-O11 -180° | 0.0 |
| 2 | C1-N2-C4-C5 170°; C5-C6-O7-H20 -180°; N8-C9-C10-O11 0° | 0.4 |
| 3 | C1-N2-C4-C5 9°; C5-C6-O7-H20 1°; N8-C9-C10-O11 180° | 20.0 |

CN(C)c1nc(O)cc(C2CC2)n1:

| conformer | shape | energy above the lowest (kJ/mol) |
| --- | --- | --- |
| 1 | C1-N2-C4-N5 14°; N5-C6-O7-H20 0°; C8-C9-C10-C11 144° | 0.0 |
| 2 | C1-N2-C4-N5 -168°; N5-C6-O7-H20 0°; C8-C9-C10-C11 -37° | 7.5 |
| 3 | C1-N2-C4-N5 -168°; N5-C6-O7-H20 0°; C8-C9-C10-C11 -35° | 7.5 |
| 4 | C1-N2-C4-N5 -12°; N5-C6-O7-H20 0°; C8-C9-C10-C11 -31° | 7.7 |
| 5 | C1-N2-C4-N5 12°; N5-C6-O7-H20 -179°; C8-C9-C10-C11 -35° | 25.2 |

CN(C)c1nc(O)cc(F)n1:

| conformer | shape | energy above the lowest (kJ/mol) |
| --- | --- | --- |
| 1 | C1-N2-C4-N5 169°; N5-C6-O7-H18 0° | 0.0 |
| 2 | C1-N2-C4-N5 170°; N5-C6-O7-H18 -179° | 16.8 |